**Acidities of CP(C)CC(N)=O, calculated (isolated molecules, 298.15 K, ±0.4 kcal/mol)**

ion formed	atom	deprotonation enthalpy (kcal/mol)
CP(C)CC([NH-])=O	N	356.1
CP(C)[CH-]C(N)=O	C	361.6